## Conformers (calculated, gas phase, atoms numbered as in the SMILES, hydrogens last, ±0.1 kcal/mol)

### O=S(=O)(Nc1ccncc1)c1cnco1

| conformer | shape | ΔE (kcal/mol) |
| --- | --- | --- |
| 1 | O1-S2-N4-C5 170°; S2-N4-C5-C6 32°; O1-S2-C11-C12 133° | 0.00 |
| 2 | O1-S2-N4-C5 52°; S2-N4-C5-C6 147°; O1-S2-C11-C12 137° | 0.90 |
| 3 | O1-S2-N4-C5 54°; S2-N4-C5-C6 -46°; O1-S2-C11-C12 140° | 0.94 |

### C=C[C@@H](O/C=C/CC(=O)O)c1cccs1

| conformer | shape | ΔE (kcal/mol) |
| --- | --- | --- |
| 1 | C1-C2-C3-O4 -132°; C2-C3-O4-C5 -162°; C3-O4-C5-C6 -4°; C5-C6-C7-C8 -127°; C6-C7-C8-O9 -9° | 0.00 |
| 2 | C1-C2-C3-O4 -135°; C2-C3-O4-C5 -164°; C3-O4-C5-C6 3°; C5-C6-C7-C8 131°; C6-C7-C8-O9 18° | 0.45 |
| 3 | C1-C2-C3-O4 1°; C2-C3-O4-C5 -165°; C3-O4-C5-C6 4°; C5-C6-C7-C8 131°; C6-C7-C8-O9 24° | 0.60 |
| 4 | C1-C2-C3-O4 -7°; C2-C3-O4-C5 -83°; C3-O4-C5-C6 10°; C5-C6-C7-C8 123°; C6-C7-C8-O9 10° | 1.04 |
| 5 | C1-C2-C3-O4 -6°; C2-C3-O4-C5 -74°; C3-O4-C5-C6 163°; C5-C6-C7-C8 118°; C6-C7-C8-O9 1° | 1.90 |